## Electron affinities of radicals, computed (isolated molecules, 298.15 K, ±0.5 kcal/mol)

| radical | anion | electron affinity (kcal/mol) |
| --- | --- | --- |
| [CH2]C(=O)CCCC1CC1 | [CH2-]C(=O)CCCC1CC1 | 44.0 |
| CC(=O)[CH]CCC1CC1 | CC(=O)[CH-]CCC1CC1 | 40.0 |
| [CH2]C(=O)CCCCCl | [CH2-]C(=O)CCCCCl | 49.1 |
| CC(=O)[CH]CCCCl | CC(=O)[CH-]CCCCl | 47.6 |
| [CH2]C(=O)CCCCO | [CH2-]C(=O)CCCCO | 53.7 |
| CC(=O)[CH]CCCO | CC(=O)[CH-]CCCO | 51.1 |
| [CH2]C(=O)CCCCl | [CH2-]C(=O)CCCCl | 48.2 |
| CC(=O)[CH]CCCl | CC(=O)[CH-]CCCl | 48.4 |
| [CH2]C(=O)CCCN | [CH2-]C(=O)CCCN | 47.1 |
| CC(=O)[CH]CCN | CC(=O)[CH-]CCN | 41.7 |
| [CH2]C(=O)CCCS(C)=O | [CH2-]C(=O)CCCS(C)=O | 52.6 |
| CC(=O)[CH]CCS(C)=O | CC(=O)[CH-]CCS(C)=O | 51.6 |
| CC(=O)CC[CH]S(C)=O | CC(=O)CC[CH-]S(C)=O | 39.9 |
| [CH2]S(=O)CCCC(C)=O | [CH2-]S(=O)CCCC(C)=O | 44.5 |